**Calculated conformers of CCN(C)C(C)=O (isolated molecules, atoms numbered as in the SMILES, hydrogens last, from a machine-learned potential, ±0.1 kcal/mol)**

conformer: shape, energy above the lowest (kcal/mol)
- 1: C1-C2-N3-C4 -80°; C2-N3-C5-C6 -175°, 0.00
- 2: C1-C2-N3-C4 -77°; C2-N3-C5-C6 10°, 0.09